**Conformers (computed, gas phase, atoms numbered as in the SMILES, hydrogens last, from a machine-learned potential, ±0.4 kJ/mol)**

C#CC(=C)/C=C/S(C)(=O)=O:

{"conformer": "1", "shape": "C2-C3-C5-C6 -1°; C5-C6-S7-C8 -114°", "energy_above_the_lowest_kj_per_mol": 0.0}
{"conformer": "2", "shape": "C2-C3-C5-C6 -146°; C5-C6-S7-C8 -114°", "energy_above_the_lowest_kj_per_mol": 14.4}

C#CC(=C)/C=C\S(C)(=O)=O:

{"conformer": "1", "shape": "C2-C3-C5-C6 134°; C5-C6-S7-C8 -53°", "energy_above_the_lowest_kj_per_mol": 0.0}
{"conformer": "2", "shape": "C2-C3-C5-C6 -141°; C5-C6-S7-C8 154°", "energy_above_the_lowest_kj_per_mol": 5.1}
{"conformer": "3", "shape": "C2-C3-C5-C6 31°; C5-C6-S7-C8 -91°", "energy_above_the_lowest_kj_per_mol": 6.2}
{"conformer": "4", "shape": "C2-C3-C5-C6 -133°; C5-C6-S7-C8 -104°", "energy_above_the_lowest_kj_per_mol": 10.6}
{"conformer": "5", "shape": "C2-C3-C5-C6 -112°; C5-C6-S7-C8 -94°", "energy_above_the_lowest_kj_per_mol": 11.4}

NC[C@H]1C[C@H]2CCSC[C@H]2N1:

{"conformer": "1", "shape": "H12-N1-C2-C3 -64°; N1-C2-C3-C4 -63°", "energy_above_the_lowest_kj_per_mol": 0.0}
{"conformer": "2", "shape": "H12-N1-C2-C3 81°; N1-C2-C3-C4 -61°; C4 on C5 equatorial; N11 on C10 axial", "energy_above_the_lowest_kj_per_mol": 1.9}
{"conformer": "3", "shape": "H12-N1-C2-C3 53°; N1-C2-C3-C4 -178°; C4 on C5 axial; N11 on C10 equatorial", "energy_above_the_lowest_kj_per_mol": 2.9}
{"conformer": "4", "shape": "H12-N1-C2-C3 68°; N1-C2-C3-C4 -64°", "energy_above_the_lowest_kj_per_mol": 4.5}
{"conformer": "5", "shape": "H12-N1-C2-C3 -70°; N1-C2-C3-C4 64°", "energy_above_the_lowest_kj_per_mol": 6.8}

NC[C@H]1C[C@H]2CCSC[C@@H]2N1:

{"conformer": "1", "shape": "H12-N1-C2-C3 177°; N1-C2-C3-C4 -66°; C4 on C5 equatorial; N11 on C10 equatorial", "energy_above_the_lowest_kj_per_mol": 0.0}
{"conformer": "2", "shape": "H12-N1-C2-C3 -51°; N1-C2-C3-C4 -69°; C4 on C5 equatorial; N11 on C10 equatorial", "energy_above_the_lowest_kj_per_mol": 3.4}
{"conformer": "3", "shape": "H12-N1-C2-C3 -58°; N1-C2-C3-C4 61°; C4 on C5 equatorial; N11 on C10 equatorial", "energy_above_the_lowest_kj_per_mol": 7.2}
{"conformer": "4", "shape": "H12-N1-C2-C3 166°; N1-C2-C3-C4 170°; C4 on C5 equatorial; N11 on C10 equatorial", "energy_above_the_lowest_kj_per_mol": 13.4}
{"conformer": "5", "shape": "H12-N1-C2-C3 178°; N1-C2-C3-C4 -66°", "energy_above_the_lowest_kj_per_mol": 22.4}

NC[C@H]1C[C@@H]2CCSC[C@H]2N1:

{"conformer": "1", "shape": "H12-N1-C2-C3 54°; N1-C2-C3-C4 -172°; C4 on C5 equatorial; N11 on C10 equatorial", "energy_above_the_lowest_kj_per_mol": 0.0}
{"conformer": "2", "shape": "H12-N1-C2-C3 68°; N1-C2-C3-C4 -59°; C4 on C5 equatorial; N11 on C10 equatorial", "energy_above_the_lowest_kj_per_mol": 0.2}
{"conformer": "3", "shape": "H12-N1-C2-C3 -173°; N1-C2-C3-C4 68°; C4 on C5 equatorial; N11 on C10 equatorial", "energy_above_the_lowest_kj_per_mol": 3.4}
{"conformer": "4", "shape": "H12-N1-C2-C3 59°; N1-C2-C3-C4 70°; C4 on C5 equatorial; N11 on C10 equatorial", "energy_above_the_lowest_kj_per_mol": 4.8}
{"conformer": "5", "shape": "H12-N1-C2-C3 -75°; N1-C2-C3-C4 178°; C4 on C5 equatorial; N11 on C10 equatorial", "energy_above_the_lowest_kj_per_mol": 5.2}

NC[C@H]1C[C@@H]2CCSC[C@@H]2N1:

{"conformer": "1", "shape": "H12-N1-C2-C3 -72°; N1-C2-C3-C4 -172°", "energy_above_the_lowest_kj_per_mol": 0.0}
{"conformer": "2", "shape": "H12-N1-C2-C3 -70°; N1-C2-C3-C4 -172°", "energy_above_the_lowest_kj_per_mol": 0.2}
{"conformer": "3", "shape": "H12-N1-C2-C3 172°; N1-C2-C3-C4 175°; C4 on C5 axial; N11 on C10 equatorial", "energy_above_the_lowest_kj_per_mol": 1.4}
{"conformer": "4", "shape": "H12-N1-C2-C3 -70°; N1-C2-C3-C4 68°; C4 on C5 axial; N11 on C10 equatorial", "energy_above_the_lowest_kj_per_mol": 3.3}
{"conformer": "5", "shape": "H12-N1-C2-C3 49°; N1-C2-C3-C4 178°", "energy_above_the_lowest_kj_per_mol": 5.4}